Computed electron affinities of radicals (gas phase, 298.15 K, from a machine-learned potential, ±0.02 eV)

radical	anion	electron affinity (eV)
O=C[CH]CC(=O)CF	O=C[CH-]CC(=O)CF	2.435
O=CC[CH]C(=O)CF	O=CC[CH-]C(=O)CF	2.471
O=CCCC(=O)[CH]F	O=CCCC(=O)[CH-]F	2.060
[C]#CCC=Cc1cccc(C#C)c1	[C-]#CCC=Cc1cccc(C#C)c1	3.152
[C]#Cc1cccc(C=CCC#C)c1	[C-]#Cc1cccc(C=CCC#C)c1	3.234
[CH2]C(=O)NCNC(=O)OC[N+](=O)[O-]	[CH2-]C(=O)NCNC(=O)OC[N+](=O)[O-]	2.176
CC(=O)[N]CNC(=O)OC[N+](=O)[O-]	CC(=O)[N-]CNC(=O)OC[N+](=O)[O-]	3.435
CC(=O)NC[N]C(=O)OC[N+](=O)[O-]	CC(=O)NC[N-]C(=O)OC[N+](=O)[O-]	3.645
CCOC1CC(CN)C1[N]C(=O)c1ccc2ccccc2c1	CCOC1CC(CN)C1[N-]C(=O)c1ccc2ccccc2c1	3.131
CCC1=C[N]C(F)=N1	CCc1c[n-]c(F)n1	2.640
[NH]C(=O)C1CCC(=O)C(Br)C1	[NH-]C(=O)C1CCC(=O)C(Br)C1	3.303
NC(=O)[C]1CCC(=O)C(Br)C1	NC(=O)[C-]1CCC(=O)C(Br)C1	2.025
NC(=O)C1C[CH]C(=O)C(Br)C1	NC(=O)C1C[CH-]C(=O)C(Br)C1	2.344
NC(=O)C1CCC(=O)[C](Br)C1	NC(=O)C1CCC(=O)[C-](Br)C1	2.275
[O]C(=O)c1cc2ccc(F)cc2o1	O=C([O-])c1cc2ccc(F)cc2o1	3.980